Reaction enthalpies from bond strengths (calculated, isolated molecules, 298.15 K, bond dissociation enthalpies in kJ/mol, ±2 kJ/mol)

CC(=O)Oc1ccc(CCl)cc1 + Cl → CC(=O)Oc1ccc(Cl)cc1 + CCl; broken C-C in CC(=O)Oc1ccc(CCl)cc1 423.9, Cl-H in Cl 431.1; formed C-Cl in CC(=O)Oc1ccc(Cl)cc1 405.6, C-H in CCl 414.8; ΔH 855.0 - 820.4 = 34.6 kJ/mol

CC(=O)Oc1ccc(CO)cc1 + CCl → CC(=O)Oc1ccc(C)cc1 + OCCl; broken C-C in CC(=O)Oc1ccc(CO)cc1 417.2, C-Cl in CCl 349.7; formed C-C in CC(=O)Oc1ccc(C)cc1 433.9, C-Cl in OCCl 348.1; ΔH 766.9 - 782.0 = -15.1 kJ/mol